Bond strengths (computed, gas phase, 298.15 K, ±0.5 kcal/mol)

CC(C)(C)C1CCCC1CO:

bond	radicals formed	bond dissociation enthalpy (kcal/mol)
C-C	[CH3] + C[C](C)C1CCCC1CO	86.9
C-C	C[C](C)C + OCC1[CH]CCC1	82.5
C-C	CC(C)(C)C1[CH]CCC1 + [CH2]O	83.2
C-O	[CH2]C1CCCC1C(C)(C)C + [OH]	94.7
C-H	[CH2]C(C)(C)C1CCCC1CO + [H]	102.4
C-H	CC(C)(C)[C]1CCCC1CO + [H]	95.3
C-H	CC(C)(C)C1[CH]CCC1CO + [H]	97.4
C-H	CC(C)(C)C1C[CH]CC1CO + [H]	99.1
C-H	CC(C)(C)C1CC[CH]C1CO + [H]	97.8
C-H	CC(C)(C)C1CCC[C]1CO + [H]	97.1
C-H	CC(C)(C)C1CCCC1[CH]O + [H]	95.0
O-H	CC(C)(C)C1CCCC1C[O] + [H]	104.6

CC(=O)N1CCOC(C(=O)O)C1:

bond	radicals formed	bond dissociation enthalpy (kcal/mol)
C-C	[CH3] + O=[C]N1CCOC(C(=O)O)C1	87.6
C-N	C[C]=O + O=C(O)C1C[N]CCO1	91.3
C-C	CC(=O)N1C[CH]OCC1 + O=[C]O	89.3
C-O	CC(=O)N1CCOC([C]=O)C1 + [OH]	109.3
C-H	[CH2]C(=O)N1CCOC(C(=O)O)C1 + [H]	99.2
C-H	CC(=O)N1[CH]COC(C(=O)O)C1 + [H]	94.5
C-H	CC(=O)N1C[CH]OC(C(=O)O)C1 + [H]	98.8
C-H	CC(=O)N1CCO[C](C(=O)O)C1 + [H]	88.5
O-H	CC(=O)N1CCOC(C([O])=O)C1 + [H]	111.0
C-H	CC(=O)N1[CH]C(C(=O)O)OCC1 + [H]	94.6

CSN1CCC(C#N)C1:

bond	radicals formed	bond dissociation enthalpy (kcal/mol)
C-S	[CH3] + N#CC1CCN([S])C1	57.6
N-S	C[S] + N#CC1CC[N]C1	58.8
C-C	CSN1C[CH]CC1 + [C]#N	117.7
C-H	[CH2]SN1CCC(C#N)C1 + [H]	94.4
C-H	CSN1[CH]CC(C#N)C1 + [H]	91.2
C-H	CSN1C[CH]C(C#N)C1 + [H]	99.8
C-H	CSN1CC[C](C#N)C1 + [H]	89.3
C-H	CSN1[CH]C(C#N)CC1 + [H]	90.6

O=C1CCCC1c1ccco1:

bond	radicals formed	bond dissociation enthalpy (kcal/mol)
C-C	O=C1[CH]CCC1 + [c]1ccco1	102.8
C-H	O=C1[CH]CCC1c1ccco1 + [H]	91.6
C-H	O=C1C[CH]CC1c1ccco1 + [H]	98.8
C-H	O=C1CC[CH]C1c1ccco1 + [H]	99.5
C-H	O=C1CCC[C]1c1ccco1 + [H]	75.5
C-H	O=C1CCCC1c1[c]cco1 + [H]	120.1
C-H	O=C1CCCC1c1c[c]co1 + [H]	119.8
C-H	O=C1CCCC1c1cc[c]o1 + [H]	119.8

NCc1cc(Cl)c(C2CC2)o1:

bond	radicals formed	bond dissociation enthalpy (kcal/mol)
C-N	[NH2] + [CH2]c1cc(Cl)c(C2CC2)o1	70.0
C-C	[CH2]N + Clc1c[c]oc1C1CC1	104.5
C-Cl	NCc1c[c]c(C2CC2)o1 + [Cl]	100.9
C-C	NCc1cc(Cl)[c]o1 + [CH]1CC1	123.4
N-H	[NH]Cc1cc(Cl)c(C2CC2)o1 + [H]	100.4
C-H	N[CH]c1cc(Cl)c(C2CC2)o1 + [H]	78.7
C-H	NCc1[c]c(Cl)c(C2CC2)o1 + [H]	120.9
C-H	NCc1cc(Cl)c([C]2CC2)o1 + [H]	94.4
C-H	NCc1cc(Cl)c(C2[CH]C2)o1 + [H]	109.5

C#CC1CCC(C(=O)O)C1:

bond	radicals formed	bond dissociation enthalpy (kcal/mol)
C-C	[C]#C + O=C(O)C1C[CH]CC1	122.1
C-C	C#CC1C[CH]CC1 + O=[C]O	89.4
C-O	C#CC1CCC([C]=O)C1 + [OH]	109.4
C-H	[C]#CC1CCC(C(=O)O)C1 + [H]	133.2
C-H	C#C[C]1CCC(C(=O)O)C1 + [H]	85.5
C-H	C#CC1[CH]CC(C(=O)O)C1 + [H]	98.0
C-H	C#CC1C[CH]C(C(=O)O)C1 + [H]	97.5
C-H	C#CC1CC[C](C(=O)O)C1 + [H]	88.8
O-H	C#CC1CCC(C([O])=O)C1 + [H]	109.5
C-H	C#CC1[CH]C(C(=O)O)CC1 + [H]	98.4

CC#CCSSCBr:

bond	radicals formed	bond dissociation enthalpy (kcal/mol)
C-C	[CH3] + [C]#CCSSCBr	126.5
C-C	[C]#CC + [CH2]SSCBr	118.1
C-S	[CH2]C#CC + [S]SCBr	48.3
S-S	CC#CC[S] + [S]CBr	67.6
C-S	CC#CCS[S] + [CH2]Br	57.5
C-Br	[CH2]SSCC#CC + [Br]	63.9
C-H	[CH2]C#CCSSCBr + [H]	90.9
C-H	CC#C[CH]SSCBr + [H]	85.2
C-H	CC#CCSS[CH]Br + [H]	94.1

COC=CCO:

bond	radicals formed	bond dissociation enthalpy (kcal/mol)
C-O	[CH3] + [O]C=CCO	62.9
C-O	C[O] + [CH]=CCO	101.3
C-C	[CH]=COC + [CH2]O	99.0
C-O	[CH2]C=COC + [OH]	79.6
C-H	[CH2]OC=CCO + [H]	98.6
C-H	CO[C]=CCO + [H]	110.0
C-H	COC=[C]CO + [H]	111.0
C-H	COC=C[CH]O + [H]	78.8
O-H	COC=CC[O] + [H]	106.0